Conformers, computed (gas phase, atoms numbered as in the SMILES, hydrogens last, machine-learned potential, ±0.1 kcal/mol)

CO[C@H]1CCN[C@]23COCC[C@@]2(OC)CC[C@@H]13

| conformer | shape | ΔE (kcal/mol) |
| --- | --- | --- |
| 1 | C1-O2-C3-C4 78°; C11-C12-O13-C14 51°; O2 on C3 axial; C8 on C7 axial; C12 on C7 equatorial; C16 on C17 equatorial; N6 on C7 axial; C17 on C7 equatorial; O13 on C12 equatorial; C15 on C12 axial | 0.00 |
| 2 | C1-O2-C3-C4 137°; C11-C12-O13-C14 -29°; O2 on C3 axial; C8 on C7 axial; C12 on C7 equatorial; C16 on C17 equatorial; N6 on C7 axial; C17 on C7 equatorial; O13 on C12 equatorial; C15 on C12 axial | 3.80 |
| 3 | C1-O2-C3-C4 77°; C11-C12-O13-C14 56° | 4.06 |
| 4 | C1-O2-C3-C4 78°; C11-C12-O13-C14 160°; O2 on C3 axial; C8 on C7 axial; C12 on C7 equatorial; C16 on C17 equatorial; N6 on C7 axial; C17 on C7 equatorial; O13 on C12 equatorial; C15 on C12 axial | 5.07 |
| 5 | C1-O2-C3-C4 140°; C11-C12-O13-C14 55° | 5.32 |

CO[C@H]1CCN[C@H]2[C@H]3CC[C@H]3[C@H]21

| conformer | shape | ΔE (kcal/mol) |
| --- | --- | --- |
| 1 | C1-O2-C3-C4 167° | 0.00 |
| 2 | C1-O2-C3-C4 68° | 0.57 |
| 3 | C1-O2-C3-C4 166° | 0.80 |
| 4 | C1-O2-C3-C4 67° | 1.43 |
| 5 | C1-O2-C3-C4 -56° | 2.58 |

CO[C@H]1CCN[C@H]2C[C@H](F)[C@H](Cl)[C@H]21

| conformer | shape | ΔE (kcal/mol) |
| --- | --- | --- |
| 1 | C1-O2-C3-C4 166°; O2 on C3 equatorial; C8 on C7 equatorial; C11 on C13 axial | 0.00 |
| 2 | C1-O2-C3-C4 70°; O2 on C3 equatorial; C8 on C7 equatorial; C11 on C13 axial | 1.54 |
| 3 | C1-O2-C3-C4 164°; O2 on C3 equatorial; C8 on C7 equatorial; C11 on C13 axial | 1.80 |
| 4 | C1-O2-C3-C4 76°; O2 on C3 axial; C8 on C7 axial; C11 on C13 equatorial | 1.98 |
| 5 | C1-O2-C3-C4 75°; O2 on C3 equatorial; C8 on C7 equatorial; C11 on C13 axial | 3.32 |

CO[C@H]1CCN[C@H]2C[C@@H](F)[C@H](Cl)[C@H]21

| conformer | shape | ΔE (kcal/mol) |
| --- | --- | --- |
| 1 | C1-O2-C3-C4 161°; O2 on C3 equatorial; C8 on C7 equatorial; C11 on C13 axial | 0.00 |
| 2 | C1-O2-C3-C4 71°; O2 on C3 equatorial; C8 on C7 equatorial; C11 on C13 axial | 1.30 |
| 3 | C1-O2-C3-C4 78°; O2 on C3 axial; C8 on C7 axial; C11 on C13 equatorial | 1.94 |
| 4 | C1-O2-C3-C4 -38°; O2 on C3 equatorial; C8 on C7 equatorial; C11 on C13 axial | 3.76 |